**Computed conformers (gas phase, atoms numbered as in the SMILES, hydrogens last, ±0.4 kJ/mol)**

OC[C@H]1CCC[C@]2(Cl)[C@@H](C(F)F)C[C@@]2(S)N1

{"conformer": "1", "shape": "H17-O1-C2-C3 -41°; O1-C2-C3-C4 -63°; C7-C9-C10-F11 175°; C13-C14-S15-H31 42°; hydrogen bond O1-H···N16 2.29 Å", "energy_above_the_lowest_kj_per_mol": 0.00}
{"conformer": "2", "shape": "H17-O1-C2-C3 -42°; O1-C2-C3-C4 -62°; C7-C9-C10-F11 177°; C13-C14-S15-H31 -169°; hydrogen bond O1-H···N16 2.29 Å", "energy_above_the_lowest_kj_per_mol": 0.38}
{"conformer": "3", "shape": "H17-O1-C2-C3 169°; O1-C2-C3-C4 177°; C7-C9-C10-F11 -67°; C13-C14-S15-H31 60°", "energy_above_the_lowest_kj_per_mol": 1.20}
{"conformer": "4", "shape": "H17-O1-C2-C3 -75°; O1-C2-C3-C4 179°; C7-C9-C10-F11 -68°; C13-C14-S15-H31 50°", "energy_above_the_lowest_kj_per_mol": 1.87}
{"conformer": "5", "shape": "H17-O1-C2-C3 -173°; O1-C2-C3-C4 67°; C7-C9-C10-F11 176°; C13-C14-S15-H31 -168°", "energy_above_the_lowest_kj_per_mol": 8.15}

OC[C@H]1CCC[C@@]2(Cl)[C@H](C(F)F)C[C@]2(S)N1

{"conformer": "1", "shape": "H17-O1-C2-C3 -47°; O1-C2-C3-C4 -63°; C7-C9-C10-F11 66°; C13-C14-S15-H31 -61°", "energy_above_the_lowest_kj_per_mol": 0.00}
{"conformer": "2", "shape": "H17-O1-C2-C3 -51°; O1-C2-C3-C4 -64°; C7-C9-C10-F11 66°; C13-C14-S15-H31 32°", "energy_above_the_lowest_kj_per_mol": 5.17}
{"conformer": "3", "shape": "H17-O1-C2-C3 -61°; O1-C2-C3-C4 -173°; C7-C9-C10-F11 -176°; C13-C14-S15-H31 -55°", "energy_above_the_lowest_kj_per_mol": 7.18}
{"conformer": "4", "shape": "H17-O1-C2-C3 -178°; O1-C2-C3-C4 65°; C7-C9-C10-F11 67°; C13-C14-S15-H31 -66°", "energy_above_the_lowest_kj_per_mol": 7.31}
{"conformer": "5", "shape": "H17-O1-C2-C3 -174°; O1-C2-C3-C4 -64°; C7-C9-C10-F11 -178°; C13-C14-S15-H31 175°", "energy_above_the_lowest_kj_per_mol": 7.52}

OC[C@H]1CCC[C@]2(OCC(F)F)CCOCC[C@H]12

{"conformer": "1", "shape": "H19-O1-C2-C3 167°; O1-C2-C3-C4 175°; C6-C7-O8-C9 -52°; C7-O8-C9-C10 -179°; O8-C9-C10-F11 -67°; C2 on C3 axial; O8 on C7 axial; C13 on C7 equatorial; C17 on C18 axial", "energy_above_the_lowest_kj_per_mol": 0.00}
{"conformer": "2", "shape": "H19-O1-C2-C3 -167°; O1-C2-C3-C4 176°; C6-C7-O8-C9 -179°; C7-O8-C9-C10 133°; O8-C9-C10-F11 -71°; C2 on C3 axial; O8 on C7 axial; C13 on C7 equatorial; C17 on C18 axial", "energy_above_the_lowest_kj_per_mol": 0.31}
{"conformer": "3", "shape": "H19-O1-C2-C3 61°; O1-C2-C3-C4 -62°; C6-C7-O8-C9 -61°; C7-O8-C9-C10 165°; O8-C9-C10-F11 172°", "energy_above_the_lowest_kj_per_mol": 2.73}
{"conformer": "4", "shape": "H19-O1-C2-C3 -171°; O1-C2-C3-C4 70°; C6-C7-O8-C9 -170°; C7-O8-C9-C10 -176°; O8-C9-C10-F11 -70°; C2 on C3 axial; O8 on C7 axial; C13 on C7 equatorial; C17 on C18 axial", "energy_above_the_lowest_kj_per_mol": 3.98}
{"conformer": "5", "shape": "H19-O1-C2-C3 -178°; O1-C2-C3-C4 -60°; C6-C7-O8-C9 -62°; C7-O8-C9-C10 163°; O8-C9-C10-F11 -72°", "energy_above_the_lowest_kj_per_mol": 6.20}